Electron affinities of radicals (computed, gas phase, 298.15 K, ±3 kJ/mol):

radical: anion; electron affinity (kJ/mol)
- C[Si](C)(C)c1c(Cl)cc(C([NH])=NO)c(F)c1O: C[Si](C)(C)c1c(Cl)cc(C([NH-])=NO)c(F)c1O; 244.8
- C[Si](C)(C)c1c(Cl)cc(C(N)=N[O])c(F)c1O: C[Si](C)(C)c1c(Cl)cc(C(N)=N[O-])c(F)c1O; 221.3
- C[Si](C)(C)c1c(Cl)cc(C(N)=NO)c(F)c1[O]: C[Si](C)(C)c1c(Cl)cc(C(N)=NO)c(F)c1[O-]; 297.0
- [CH2]S(=O)(=O)C1COC(Cc2ccccc2)C1: [CH2-]S(=O)(=O)C1COC(Cc2ccccc2)C1; 239.5
- CS(=O)(=O)[C]1COC(Cc2ccccc2)C1: CS(=O)(=O)[C-]1COC(Cc2ccccc2)C1; 204.5
- O=S(=O)([CH]O)NCCl: O=S(=O)([CH-]O)NCCl; 175.6
- [O]CS(=O)(=O)NCCl: O=S(=O)(C[O-])NCCl; 339.9
- C1[N]C2CSOC2N1: C1[N-]C2CSOC2N1; 133.3
- C[Si](C)(C)CC([O])C(O)c1ccc([N+](=O)[O-])cc1: C[Si](C)(C)CC([O-])C(O)c1ccc([N+](=O)[O-])cc1; 322.4
- C[Si](C)(C)CC(O)C([O])c1ccc([N+](=O)[O-])cc1: C[Si](C)(C)CC(O)C([O-])c1ccc([N+](=O)[O-])cc1; 317.2